# Geometry and vibrations of O=Cc1cc(C(=O)O[C@@H]2CCSC2)co1, C10H10O4S (computed, isolated molecules, Å, at the energy minimum)

25
O=Cc1cc(C(=O)O[C@@H]2CCSC2)co1
O -2.1662 4.0880 -3.6473
C -1.0280 3.7614 -3.3981
C -0.6955 2.6354 -2.5322
C -1.4463 1.7356 -1.8420
C -0.5169 0.8806 -1.1836
C -0.8492 -0.2504 -0.3082
O -1.9730 -0.5810 -0.0255
O 0.2613 -0.8669 0.1317
C 0.0473 -1.9888 1.0149
C -0.1791 -1.4915 2.4304
C 1.1389 -0.8750 2.8794
S 2.4485 -1.9597 2.2209
C 1.3412 -2.7778 1.0238
C 0.7274 1.3272 -1.5237
O 0.6407 2.3895 -2.3399
H -0.1606 4.2983 -3.8135
H -2.5196 1.6856 -1.8062
H -0.7907 -2.5702 0.6362
H -0.4254 -2.3502 3.0563
H -1.0058 -0.7846 2.4740
H 1.2290 -0.8338 3.9614
H 1.2622 0.1266 2.4733
H 1.1473 -3.7999 1.3423
H 1.7985 -2.7893 0.0381
H 1.7140 0.9910 -1.2624

Vibrational wavenumbers, cm⁻¹: 30, 40, 54, 79, 100, 136, 159, 169, 208, 244, 291, 306, 370, 423, 496, 516, 535, 601, 637, 661, 705, 744, 762, 780, 826, 850, 854, 886, 898, 909, 959, 964, 990, 1006, 1006, 1038, 1066, 1123, 1132, 1178, 1184, 1220, 1227, 1237, 1267, 1307, 1318, 1335, 1352, 1385, 1419, 1446, 1478, 1489, 1501, 1558, 1629, 1750, 1788, 2972, 3062, 3076, 3076, 3110, 3122, 3138, 3138, 3281, 3288
Zero-point energy: 118.5 kcal/mol
Entropy at 298.15 K (vibrations below 60 cm^-1 counted as 60): 495.5 J/(mol K)
Rotational constants (GHz): 1.523, 0.225, 0.209